# Deprotonation enthalpies of COC(=O)C1CCC(=O)C(F)C1 (calculated, gas phase, 298.15 K, ±2 kJ/mol)

ion formed	atom	deprotonation enthalpy (kJ/mol)
COC(=O)[C-]1CCC(=O)C(F)C1	C	1496.4
COC(=O)C1C[CH-]C(=O)C(F)C1	C	1499.3
COC(=O)C1CCC(=O)[C-](F)C1	C	1512.7